Electron affinities of radicals (calculated, isolated molecules, 298.15 K, from a machine-learned potential, ±0.5 kcal/mol):

radical: anion, electron affinity (kcal/mol)
CP(C)N1C[C]1C(=O)O: CP(C)N1C[C-]1C(=O)O, 41.7
C[N]C(=O)CCC(C)=O: C[N-]C(=O)CCC(C)=O, 63.8
CNC(=O)[CH]CC(C)=O: CNC(=O)[CH-]CC(C)=O, 42.3
CNC(=O)C[CH]C(C)=O: CNC(=O)C[CH-]C(C)=O, 54.8
[CH2]C(=O)CCC(=O)NC: [CH2-]C(=O)CCC(=O)NC, 58.5